# Computed electron affinities of radicals (gas phase, 298.15 K, machine-learned potential, ±0.6 kcal/mol)

radical	anion	electron affinity (kcal/mol)
[O]P(=O)(O)Oc1ccc(-c2ccccc2)cc1	O=P([O-])(O)Oc1ccc(-c2ccccc2)cc1	108.2